# Conformers, computed (isolated molecules, atoms numbered as in the SMILES, hydrogens last, ±0.1 kcal/mol)

## C#CC[C@@H]1COC(=O)[C@H]1C(N)=O

| conformer | shape | energy above the lowest (kcal/mol) |
| --- | --- | --- |
| 1 | C2-C3-C4-C5 61°; C7-C9-C10-N11 -41°; C9-C10-N11-H20 176°; hydrogen bond N11-H···O8 2.04 Å | 0.00 |
| 2 | C2-C3-C4-C5 -58°; C7-C9-C10-N11 -38°; C9-C10-N11-H20 176°; hydrogen bond N11-H···O8 2.02 Å | 0.93 |
| 3 | C2-C3-C4-C5 59°; C7-C9-C10-N11 -50°; C9-C10-N11-H20 16°; hydrogen bond N11-H···O8 2.15 Å | 2.06 |
| 4 | C2-C3-C4-C5 -65°; C7-C9-C10-N11 -54°; C9-C10-N11-H20 15°; hydrogen bond N11-H···O8 2.24 Å | 2.19 |

## CS/C=C/CCl

| conformer | shape | energy above the lowest (kcal/mol) |
| --- | --- | --- |
| 1 | C1-S2-C3-C4 175°; C3-C4-C5-Cl6 116° | 0.00 |
| 2 | C1-S2-C3-C4 179°; C3-C4-C5-Cl6 0° | 0.68 |

## CC(C)(C)[C@@H]1CC[C@@H](C(C)(C)C)C1

| conformer | shape | energy above the lowest (kcal/mol) |
| --- | --- | --- |
| 1 | C1-C2-C5-C6 63°; C7-C8-C9-C10 58° | 0.00 |
| 2 | C1-C2-C5-C6 -180°; C7-C8-C9-C10 60° | 2.75 |

## C[C@@H]1CS[C@@H](B(O)O)S1

| conformer | shape | energy above the lowest (kcal/mol) |
| --- | --- | --- |
| 1 | S4-C5-B6-O7 144°; C5-B6-O7-H17 -8°; C5-B6-O8-H18 8° | 0.00 |
| 2 | S4-C5-B6-O7 158°; C5-B6-O7-H17 -8°; C5-B6-O8-H18 8° | 0.19 |
| 3 | S4-C5-B6-O7 -154°; C5-B6-O7-H17 2°; C5-B6-O8-H18 -1° | 1.14 |
| 4 | S4-C5-B6-O7 100°; C5-B6-O7-H17 -177°; C5-B6-O8-H18 176° | 4.33 |
| 5 | S4-C5-B6-O7 -162°; C5-B6-O7-H17 -176°; C5-B6-O8-H18 177° | 4.40 |

## C[C@@H]1CS[C@H](B(O)O)S1

| conformer | shape | energy above the lowest (kcal/mol) |
| --- | --- | --- |
| 1 | S4-C5-B6-O7 -23°; C5-B6-O7-H17 3°; C5-B6-O8-H18 178° | 0.00 |
| 2 | S4-C5-B6-O7 150°; C5-B6-O7-H17 177°; C5-B6-O8-H18 1° | 0.25 |
| 3 | S4-C5-B6-O7 88°; C5-B6-O7-H17 -176°; C5-B6-O8-H18 -2° | 0.28 |
| 4 | S4-C5-B6-O7 79°; C5-B6-O7-H17 0°; C5-B6-O8-H18 -2° | 1.83 |
| 5 | S4-C5-B6-O7 -29°; C5-B6-O7-H17 0°; C5-B6-O8-H18 -2° | 2.60 |

## N#C[C@@](O)(F)CO

| conformer | shape | energy above the lowest (kcal/mol) |
| --- | --- | --- |
| 1 | C2-C3-O4-H8 -159°; C2-C3-C6-O7 173°; C3-C6-O7-H11 75°; hydrogen bond O4-H···O7 2.16 Å | 0.00 |
| 2 | C2-C3-O4-H8 45°; C2-C3-C6-O7 61°; C3-C6-O7-H11 62° | 1.42 |
| 3 | C2-C3-O4-H8 -160°; C2-C3-C6-O7 168°; C3-C6-O7-H11 -166°; hydrogen bond O4-H···O7 2.07 Å | 2.05 |
| 4 | C2-C3-O4-H8 58°; C2-C3-C6-O7 179°; C3-C6-O7-H11 -58° | 2.14 |
| 5 | C2-C3-O4-H8 -94°; C2-C3-C6-O7 76°; C3-C6-O7-H11 -179°; hydrogen bond O4-H···O7 2.09 Å | 4.03 |